Reaction energies, computed (isolated molecules, 298.15 K, machine-learned potential, ±0.9 kcal/mol)

reaction,heat of reaction (kcal/mol),Gibbs energy of reaction (kcal/mol)
N#CC1CCCC(Cl)S1 + chlorine (ClCl) -> N#CC1(Cl)CCCC(Cl)S1 + hydrogen chloride (Cl),-23.7,-23.1
N#CC1CCCC(Cl)S1 + methane (C) -> hydrogen cyanide (C#N) + CC1CCCC(Cl)S1,4.7,4.4
N#CC1CCCC(Cl)S1 + chlorine (ClCl) -> N#CC1SC(Cl)CCC1Cl + hydrogen chloride (Cl),-27.9,-27.1
N#CC1CCCC(Cl)S1 -> N#CC1CCC=CS1 + hydrogen chloride (Cl),11.9,0.9
N#CC1CCCC(Cl)S1 + water (O) -> N#CC1CCCC(O)S1 + hydrogen chloride (Cl),2.1,2.7
N#CC1CCCC(Cl)S1 + water (O) -> NC(=O)C1CCCC(Cl)S1,-20.5,-9.0
N#CC1CCCC(Cl)S1 + hydrogen peroxide (OO) -> N#CC1CCCC(Cl)S1=O + water (O),-50.5,-49.1
N#CC1CCCC(NCC2CCCO2)O1 + chlorine (ClCl) -> N#CC1CC(Cl)CC(NCC2CCCO2)O1 + hydrogen chloride (Cl),-28.8,-27.4
N#CC1CCCC(NCC2CCCO2)O1 + water (O) -> NC(=O)C1CCCC(NCC2CCCO2)O1,-17.5,-6.3
N#CC1CCCC(NCC2CCCO2)O1 + chlorine (ClCl) -> N#CC1CCCC(Cl)(NCC2CCCO2)O1 + hydrogen chloride (Cl),-32.6,-31.4
N#CC1CCCC(NCC2CCCO2)O1 + methane (C) -> hydrogen cyanide (C#N) + CC1CCCC(NCC2CCCO2)O1,8.8,8.6
N#CC1CCCC(NCC2CCCO2)O1 + methane (C) -> CC1CCCO1 + CNC1CCCC(C#N)O1,6.2,3.2
N#CC1CCCC(OC(=O)n2ccnn2)C1 + chlorine (ClCl) -> N#CC1CCCC(OC(=O)n2cc(Cl)nn2)C1 + hydrogen chloride (Cl),-25.7,-25.0
N#CC1CCCC(OC(=O)n2ccnn2)C1 + chlorine (ClCl) -> N#CC1CCCC(OC(=O)n2ccnn2)C1Cl + hydrogen chloride (Cl),-27.5,-26.6
N#CC1CCCC(OC(=O)n2ccnn2)C1 + methane (C) -> hydrogen cyanide (C#N) + CC1CCCC(OC(=O)n2ccnn2)C1,8.0,7.5
N#CC1CCCC(OC(=O)n2ccnn2)C1 + chlorine (ClCl) -> N#CC1CCCC(OC(=O)n2nncc2Cl)C1 + hydrogen chloride (Cl),-20.8,-20.1
N#CC1CCCC(OC(=O)n2ccnn2)C1 + nitric acid (O[N+](=O)[O-]) -> N#CC1CCCC(OC(=O)n2nncc2[N+](=O)[O-])C1 + water (O),-14.6,-12.7
N#CC1CCCC(OC(=O)n2ccnn2)C1 + nitric acid (O[N+](=O)[O-]) -> N#CC1CCCC(OC(=O)n2cc([N+](=O)[O-])nn2)C1 + water (O),-22.7,-21.2
N#CC1CCCC(OC(=O)n2ccnn2)C1 + water (O) -> N#CC1CCCC(O)C1 + O=C(O)n1ccnn1,2.0,0.4
N#CC1CCCC(OC(=O)n2ccnn2)C1 + water (O) -> NC(=O)C1CCCC(OC(=O)n2ccnn2)C1,-17.5,-6.6